# Tautomeric equilibria, computed (gas phase, 298.15 K, machine-learned potential, ±0.5 kcal/mol)

tautomer A,tautomer B,ΔH (A to B) (kcal/mol),ΔG (A to B) (kcal/mol)
C=C(O)OC=CC1CC1P(C)C,CC(=O)OC=CC1CC1P(C)C,-27.1,-27.8